# Calculated conformers of CN(C)[C@H]1CCC[C@H](NC(=O)CCC[C@H]2CCCCCCN2)[C@H]1N (isolated molecules, atoms numbered as in the SMILES, hydrogens last, ±0.1 kcal/mol)

conformer,shape,energy above the lowest (kcal/mol)
1,C1-N2-C4-C5 177°; C7-C8-N9-C10 165°; C8-N9-C10-O11 -1°; N9-C10-C12-C13 143°; C10-C12-C13-C14 179°,0.00
2,C1-N2-C4-C5 54°; C7-C8-N9-C10 111°; C8-N9-C10-O11 10°; N9-C10-C12-C13 126°; C10-C12-C13-C14 -56°; N2 on C4 axial; N9 on C8 equatorial; N24 on C23 equatorial,0.02
3,C1-N2-C4-C5 173°; C7-C8-N9-C10 94°; C8-N9-C10-O11 12°; N9-C10-C12-C13 -147°; C10-C12-C13-C14 -176°; N2 on C4 axial; N9 on C8 equatorial; N24 on C23 equatorial,3.38
4,C1-N2-C4-C5 55°; C7-C8-N9-C10 146°; C8-N9-C10-O11 0°; N9-C10-C12-C13 141°; C10-C12-C13-C14 171°; hydrogen bond N24-H···O11 2.20 Å,4.09
5,C1-N2-C4-C5 179°; C7-C8-N9-C10 123°; C8-N9-C10-O11 4°; N9-C10-C12-C13 40°; C10-C12-C13-C14 170°; N2 on C4 axial; N9 on C8 equatorial; N24 on C23 equatorial,4.33